# Bond lengths and angles (computed, isolated molecules, atoms numbered as in the SMILES, hydrogens last)

## C=C[C@@H]1C[C@@H]1[S@@](C)=O

{"bond": "C1=C2", "length_angstrom": 1.334}
{"bond": "C2-C3", "length_angstrom": 1.476}
{"bond": "C3-C4", "length_angstrom": 1.509}
{"bond": "C4-C5", "length_angstrom": 1.494}
{"bond": "C5-S6", "length_angstrom": 1.789}
{"bond": "S6-C7", "length_angstrom": 1.796}
{"bond": "S6=O8", "length_angstrom": 1.484}
{"bond": "C5-C3", "length_angstrom": 1.517}
{"bond": "C1-H9", "length_angstrom": 1.083}
{"bond": "C1-H10", "length_angstrom": 1.080}
{"bond": "C2-H11", "length_angstrom": 1.083}
{"bond": "C3-H12", "length_angstrom": 1.083}
{"bond": "C4-H13", "length_angstrom": 1.079}
{"bond": "C4-H14", "length_angstrom": 1.082}
{"bond": "C5-H15", "length_angstrom": 1.083}
{"bond": "C7-H16", "length_angstrom": 1.087}
{"bond": "C7-H17", "length_angstrom": 1.089}
{"bond": "C7-H18", "length_angstrom": 1.087}

{"angle": "C1-C2-C3", "value_degrees": 122.8}
{"angle": "C2-C3-C4", "value_degrees": 120.0}
{"angle": "C2-C3-C5", "value_degrees": 122.7}
{"angle": "C4-C3-C5", "value_degrees": 59.2}
{"angle": "C3-C4-C5", "value_degrees": 60.7}
{"angle": "C4-C5-S6", "value_degrees": 117.3}
{"angle": "C4-C5-C3", "value_degrees": 60.2}
{"angle": "S6-C5-C3", "value_degrees": 123.9}
{"angle": "C5-S6-C7", "value_degrees": 96.9}
{"angle": "C5-S6-O8", "value_degrees": 107.9}
{"angle": "C7-S6-O8", "value_degrees": 107.1}

## C=C[C@@H]1C[C@@H]1[S@](C)=O

{"bond": "C1=C2", "length_angstrom": 1.334}
{"bond": "C2-C3", "length_angstrom": 1.476}
{"bond": "C3-C4", "length_angstrom": 1.506}
{"bond": "C4-C5", "length_angstrom": 1.496}
{"bond": "C5-S6", "length_angstrom": 1.777}
{"bond": "S6-C7", "length_angstrom": 1.795}
{"bond": "S6=O8", "length_angstrom": 1.481}
{"bond": "C5-C3", "length_angstrom": 1.518}
{"bond": "C1-H9", "length_angstrom": 1.080}
{"bond": "C1-H10", "length_angstrom": 1.082}
{"bond": "C2-H11", "length_angstrom": 1.084}
{"bond": "C3-H12", "length_angstrom": 1.082}
{"bond": "C4-H13", "length_angstrom": 1.081}
{"bond": "C4-H14", "length_angstrom": 1.079}
{"bond": "C5-H15", "length_angstrom": 1.083}
{"bond": "C7-H16", "length_angstrom": 1.089}
{"bond": "C7-H17", "length_angstrom": 1.089}
{"bond": "C7-H18", "length_angstrom": 1.087}

{"angle": "C1-C2-C3", "value_degrees": 123.5}
{"angle": "C2-C3-C4", "value_degrees": 120.1}
{"angle": "C2-C3-C5", "value_degrees": 121.1}
{"angle": "C4-C3-C5", "value_degrees": 59.3}
{"angle": "C3-C4-C5", "value_degrees": 60.7}
{"angle": "C4-C5-S6", "value_degrees": 117.7}
{"angle": "C4-C5-C3", "value_degrees": 60.0}
{"angle": "S6-C5-C3", "value_degrees": 120.2}
{"angle": "C5-S6-C7", "value_degrees": 95.9}
{"angle": "C5-S6-O8", "value_degrees": 107.1}
{"angle": "C7-S6-O8", "value_degrees": 106.8}

## C=C[C@@H]1C[C@H]1[S@@](C)=O

{"bond": "C1=C2", "length_angstrom": 1.332}
{"bond": "C2-C3", "length_angstrom": 1.481}
{"bond": "C3-C4", "length_angstrom": 1.499}
{"bond": "C4-C5", "length_angstrom": 1.500}
{"bond": "C5-S6", "length_angstrom": 1.787}
{"bond": "S6-C7", "length_angstrom": 1.795}
{"bond": "S6=O8", "length_angstrom": 1.484}
{"bond": "C5-C3", "length_angstrom": 1.506}
{"bond": "C1-H9", "length_angstrom": 1.081}
{"bond": "C1-H10", "length_angstrom": 1.080}
{"bond": "C2-H11", "length_angstrom": 1.084}
{"bond": "C3-H12", "length_angstrom": 1.084}
{"bond": "C4-H13", "length_angstrom": 1.079}
{"bond": "C4-H14", "length_angstrom": 1.081}
{"bond": "C5-H15", "length_angstrom": 1.082}
{"bond": "C7-H16", "length_angstrom": 1.087}
{"bond": "C7-H17", "length_angstrom": 1.089}
{"bond": "C7-H18", "length_angstrom": 1.088}

{"angle": "C1-C2-C3", "value_degrees": 125.2}
{"angle": "C2-C3-C4", "value_degrees": 122.4}
{"angle": "C2-C3-C5", "value_degrees": 119.0}
{"angle": "C4-C3-C5", "value_degrees": 59.9}
{"angle": "C3-C4-C5", "value_degrees": 60.3}
{"angle": "C4-C5-S6", "value_degrees": 118.5}
{"angle": "C4-C5-C3", "value_degrees": 59.8}
{"angle": "S6-C5-C3", "value_degrees": 116.6}
{"angle": "C5-S6-C7", "value_degrees": 96.3}
{"angle": "C5-S6-O8", "value_degrees": 106.2}
{"angle": "C7-S6-O8", "value_degrees": 106.4}

## CC(C)c1ccc2ccc(S)nc2c1

{"bond": "C1-C2", "length_angstrom": 1.528}
{"bond": "C2-C3", "length_angstrom": 1.528}
{"bond": "C2-C4", "length_angstrom": 1.510}
{"bond": "C4:C5", "length_angstrom": 1.419}
{"bond": "C5:C6", "length_angstrom": 1.370}
{"bond": "C6:C7", "length_angstrom": 1.414}
{"bond": "C7:C8", "length_angstrom": 1.415}
{"bond": "C8:C9", "length_angstrom": 1.364}
{"bond": "C9:C10", "length_angstrom": 1.421}
{"bond": "C10-S11", "length_angstrom": 1.762}
{"bond": "C10:N12", "length_angstrom": 1.309}
{"bond": "N12:C13", "length_angstrom": 1.367}
{"bond": "C13:C14", "length_angstrom": 1.414}
{"bond": "C14:C4", "length_angstrom": 1.375}
{"bond": "C13:C7", "length_angstrom": 1.414}
{"bond": "C1-H15", "length_angstrom": 1.090}
{"bond": "C1-H16", "length_angstrom": 1.089}
{"bond": "C1-H17", "length_angstrom": 1.091}
{"bond": "C2-H18", "length_angstrom": 1.092}
{"bond": "C3-H19", "length_angstrom": 1.090}
{"bond": "C3-H20", "length_angstrom": 1.089}
{"bond": "C3-H21", "length_angstrom": 1.091}
{"bond": "C5-H22", "length_angstrom": 1.082}
{"bond": "C6-H23", "length_angstrom": 1.083}
{"bond": "C8-H24", "length_angstrom": 1.082}
{"bond": "C9-H25", "length_angstrom": 1.080}
{"bond": "S11-H26", "length_angstrom": 1.337}
{"bond": "C14-H27", "length_angstrom": 1.082}

{"angle": "C1-C2-C3", "value_degrees": 110.7}
{"angle": "C1-C2-C4", "value_degrees": 111.3}
{"angle": "C3-C2-C4", "value_degrees": 111.4}
{"angle": "C2-C4-C5", "value_degrees": 120.2}
{"angle": "C2-C4-C14", "value_degrees": 120.8}
{"angle": "C5-C4-C14", "value_degrees": 118.9}
{"angle": "C4-C5-C6", "value_degrees": 121.0}
{"angle": "C5-C6-C7", "value_degrees": 120.5}
{"angle": "C6-C7-C8", "value_degrees": 123.3}
{"angle": "C6-C7-C13", "value_degrees": 119.1}
{"angle": "C8-C7-C13", "value_degrees": 117.7}
{"angle": "C7-C8-C9", "value_degrees": 119.5}
{"angle": "C8-C9-C10", "value_degrees": 118.3}
{"angle": "C9-C10-S11", "value_degrees": 116.8}

## CC(=O)c1nnsc1SCc1ccccc1

{"bond": "C1-C2", "length_angstrom": 1.502}
{"bond": "C2=O3", "length_angstrom": 1.215}
{"bond": "C2-C4", "length_angstrom": 1.485}
{"bond": "C4:N5", "length_angstrom": 1.366}
{"bond": "N5:N6", "length_angstrom": 1.288}
{"bond": "N6:S7", "length_angstrom": 1.676}
{"bond": "S7:C8", "length_angstrom": 1.692}
{"bond": "C8-S9", "length_angstrom": 1.744}
{"bond": "S9-C10", "length_angstrom": 1.830}
{"bond": "C10-C11", "length_angstrom": 1.496}
{"bond": "C11:C12", "length_angstrom": 1.396}
{"bond": "C12:C13", "length_angstrom": 1.388}
{"bond": "C13:C14", "length_angstrom": 1.393}
{"bond": "C14:C15", "length_angstrom": 1.389}
{"bond": "C15:C16", "length_angstrom": 1.392}
{"bond": "C8:C4", "length_angstrom": 1.386}
{"bond": "C16:C11", "length_angstrom": 1.393}
{"bond": "C1-H17", "length_angstrom": 1.089}
{"bond": "C1-H18", "length_angstrom": 1.085}
{"bond": "C1-H19", "length_angstrom": 1.088}
{"bond": "C10-H20", "length_angstrom": 1.090}
{"bond": "C10-H21", "length_angstrom": 1.085}
{"bond": "C12-H22", "length_angstrom": 1.083}
{"bond": "C13-H23", "length_angstrom": 1.081}
{"bond": "C14-H24", "length_angstrom": 1.081}
{"bond": "C15-H25", "length_angstrom": 1.081}
{"bond": "C16-H26", "length_angstrom": 1.083}

{"angle": "C1-C2-O3", "value_degrees": 122.6}
{"angle": "C1-C2-C4", "value_degrees": 116.8}
{"angle": "O3-C2-C4", "value_degrees": 120.6}
{"angle": "C2-C4-N5", "value_degrees": 118.7}
{"angle": "C2-C4-C8", "value_degrees": 127.5}
{"angle": "N5-C4-C8", "value_degrees": 113.8}
{"angle": "C4-N5-N6", "value_degrees": 114.5}
{"angle": "N5-N6-S7", "value_degrees": 111.0}
{"angle": "N6-S7-C8", "value_degrees": 94.0}
{"angle": "S7-C8-S9", "value_degrees": 120.2}
{"angle": "S7-C8-C4", "value_degrees": 106.7}
{"angle": "S9-C8-C4", "value_degrees": 133.1}
{"angle": "C8-S9-C10", "value_degrees": 101.4}
{"angle": "S9-C10-C11", "value_degrees": 112.2}

## OB(O)C[C@@H](c1c[nH]c(Br)c1)c1cnno1

{"bond": "O1-B2", "length_angstrom": 1.363}
{"bond": "B2-O3", "length_angstrom": 1.365}
{"bond": "B2-C4", "length_angstrom": 1.577}
{"bond": "C4-C5", "length_angstrom": 1.540}
{"bond": "C5-C6", "length_angstrom": 1.504}
{"bond": "C6:C7", "length_angstrom": 1.373}
{"bond": "C7:N8", "length_angstrom": 1.372}
{"bond": "N8:C9", "length_angstrom": 1.363}
{"bond": "C9-Br10", "length_angstrom": 1.861}
{"bond": "C9:C11", "length_angstrom": 1.369}
{"bond": "C5-C12", "length_angstrom": 1.492}
{"bond": "C12:C13", "length_angstrom": 1.356}
{"bond": "C13:N14", "length_angstrom": 1.376}
{"bond": "N14:N15", "length_angstrom": 1.251}
{"bond": "N15:O16", "length_angstrom": 1.441}
{"bond": "C11:C6", "length_angstrom": 1.428}
{"bond": "O16:C12", "length_angstrom": 1.334}
{"bond": "O1-H17", "length_angstrom": 0.960}
{"bond": "O3-H18", "length_angstrom": 0.957}
{"bond": "C4-H19", "length_angstrom": 1.092}
{"bond": "C4-H20", "length_angstrom": 1.095}
{"bond": "C5-H21", "length_angstrom": 1.091}
{"bond": "C7-H22", "length_angstrom": 1.075}
{"bond": "N8-H23", "length_angstrom": 1.003}
{"bond": "C11-H24", "length_angstrom": 1.076}
{"bond": "C13-H25", "length_angstrom": 1.073}

{"angle": "O1-B2-O3", "value_degrees": 117.6}
{"angle": "O1-B2-C4", "value_degrees": 118.1}
{"angle": "O3-B2-C4", "value_degrees": 124.3}
{"angle": "B2-C4-C5", "value_degrees": 112.0}
{"angle": "C4-C5-C6", "value_degrees": 111.2}
{"angle": "C4-C5-C12", "value_degrees": 111.0}
{"angle": "C6-C5-C12", "value_degrees": 111.4}
{"angle": "C5-C6-C7", "value_degrees": 125.4}
{"angle": "C5-C6-C11", "value_degrees": 127.0}
{"angle": "C7-C6-C11", "value_degrees": 107.5}
{"angle": "C6-C7-N8", "value_degrees": 108.1}
{"angle": "C7-N8-C9", "value_degrees": 108.9}
{"angle": "N8-C9-Br10", "value_degrees": 120.5}
{"angle": "N8-C9-C11", "value_degrees": 109.2}